Computed acidities (gas phase, 298.15 K, ±0.5 kcal/mol)

**CC(=O)C=CCC(C)=O**

| ion formed | atom | deprotonation enthalpy (kcal/mol) |
| --- | --- | --- |
| CC(=O)C=C[CH-]C(C)=O | C | 334.8 |
| [CH2-]C(=O)C=CCC(C)=O | C | 355.7 |
| [CH2-]C(=O)CC=CC(C)=O | C | 356.9 |

**CC(=O)C=CCCO**

| ion formed | atom | deprotonation enthalpy (kcal/mol) |
| --- | --- | --- |
| [CH2-]C(=O)C=CCCO | C | 352.8 |
| CC(=O)C=CCC[O-] | O | 364.9 |

**CC(=O)C=CCN**

| ion formed | atom | deprotonation enthalpy (kcal/mol) |
| --- | --- | --- |
| [CH2-]C(=O)C=CCN | C | 361.0 |
| CC(=O)C=CC[NH-] | N | 379.6 |

**CC(=O)C=CO**

| ion formed | atom | deprotonation enthalpy (kcal/mol) |
| --- | --- | --- |
| CC(=O)C=C[O-] | O | 341.9 |

**CC(=O)C=CS(C)(=O)=O**

| ion formed | atom | deprotonation enthalpy (kcal/mol) |
| --- | --- | --- |
| [CH2-]C(=O)C=CS(C)(=O)=O | C | 346.9 |
| [CH2-]S(=O)(=O)C=CC(C)=O | C | 353.5 |

**CC(=O)CC=CC(=O)O**

| ion formed | atom | deprotonation enthalpy (kcal/mol) |
| --- | --- | --- |
| CC(=O)[CH-]C=CC(=O)O | C | 334.8 |
| CC(=O)CC=CC(=O)[O-] | O | 336.9 |
| [CH2-]C(=O)CC=CC(=O)O | C | 358.2 |

**CC(=O)CC=CC1CC1**

| ion formed | atom | deprotonation enthalpy (kcal/mol) |
| --- | --- | --- |
| CC(=O)[CH-]C=CC1CC1 | C | 352.9 |
| [CH2-]C(=O)CC=CC1CC1 | C | 365.5 |

**CC(=O)CC=CC1CO1**

| ion formed | atom | deprotonation enthalpy (kcal/mol) |
| --- | --- | --- |
| CC(=O)[CH-]C=CC1CO1 | C | 346.9 |
| [CH2-]C(=O)CC=CC1CO1 | C | 361.4 |